Proton affinities, computed (gas phase, 298.15 K, from a machine-learned potential, ±0.6 kcal/mol):

CC(C)(CCO)Cc1ccccc1:

ion formed	atom	proton affinity (kcal/mol)
CC(C)(CC[OH2+])Cc1ccccc1	O	200.9

CC(=O)OOC(=O)Cc1ccncc1:

ion formed	atom	proton affinity (kcal/mol)
CC(=O)OOC(=O)Cc1cc[nH+]cc1	N	226.4
CC(=O)OOC(=[OH+])Cc1ccncc1	O	191.8
CC(=[OH+])OOC(=O)Cc1ccncc1	O	191.5